Relaxed molecules: calculated positions (Å); atoms in the order of the SMILES, hydrogens last

atom x y z
C1 -1.623 -2.588 -1.694
C2 -2.001 -1.355 -0.914
O3 -2.897 -0.614 -1.266
N4 -1.268 -1.134 0.222
C5 -1.416 0.059 0.977
O6 -0.505 1.097 0.566
C7 0.785 0.836 0.845
O8 1.153 -0.193 1.371
C9 1.644 1.944 0.429
C10 2.962 1.859 0.642
O11 3.880 2.786 0.325
H12 -1.176 -2.273 -2.636
H13 -0.921 -3.228 -1.164
H14 -2.527 -3.147 -1.923
H15 -0.464 -1.704 0.416
H16 -1.248 -0.144 2.029
H17 -2.402 0.468 0.792
H18 1.182 2.803 -0.037
H19 3.397 0.989 1.112
H20 3.447 3.538 -0.090

Bonds of each atom but hydrogen, with their lengths:
C1: C2 1.507, H12 1.089, H13 1.088, H14 1.087
C2: C1 1.507, O3 1.215, N4 1.370
O3: C2 1.215
N4: C2 1.370, C5 1.420, H15 1.004
C5: N4 1.420, O6 1.441, H16 1.084, H17 1.083
O6: C5 1.441, C7 1.345
C7: O6 1.345, O8 1.213, C9 1.462
O8: C7 1.213
C9: C7 1.462, C10 1.338, H18 1.081
C10: C9 1.338, O11 1.343, H19 1.080
O11: C10 1.343, H20 0.962

Double bonds: C2=O3, C7=O8, C9=C10

C9=C10 E: C7 and O11 on opposite sides

SMILES: CC(=O)NCOC(=O)/C=C/O


atom x y z
C1 -1.445 2.574 0.383
C2 -0.120 2.405 0.270
C3 0.822 3.573 0.317
C4 0.500 1.101 0.090
C5 1.832 0.761 -0.038
C6 1.921 -0.647 -0.200
C7 0.632 -1.106 -0.161
O8 0.257 -2.423 -0.270
C9 -1.039 -2.805 -0.258
C10 -1.136 -4.295 -0.367
O11 -1.972 -2.050 -0.164
N12 -0.226 -0.067 0.015
H13 -1.865 3.561 0.512
H14 -2.143 1.749 0.354
H15 1.402 3.640 -0.604
H16 1.528 3.468 1.141
H17 0.271 4.501 0.448
H18 2.655 1.453 -0.019
H19 2.802 -1.249 -0.323
H20 -0.690 -4.749 0.515
H21 -2.178 -4.578 -0.444
H22 -0.581 -4.641 -1.235
H23 -1.224 -0.179 0.042

Bonds of each atom but hydrogen, with their lengths:
C1: C2 1.341, H13 1.080, H14 1.081
C2: C1 1.341, C3 1.501, C4 1.455
C3: C2 1.501, H15 1.090, H16 1.090, H17 1.087
C4: C2 1.455, C5 1.381, N12 1.377
C5: C4 1.381, C6 1.420, H18 1.075
C6: C5 1.420, C7 1.369, H19 1.074
C7: C6 1.369, O8 1.374, N12 1.359
O8: C7 1.374, C9 1.351
C9: O8 1.351, C10 1.497, O11 1.204
C10: C9 1.497, H20 1.088, H21 1.082, H22 1.087
O11: C9 1.204
N12: C4 1.377, C7 1.359, H23 1.005

Double bonds: C1=C2, C9=O11
Aromatic bonds: C4:C5, C4:N12, C5:C6, C6:C7, C7:N12

SMILES: C=C(C)c1ccc(OC(C)=O)[nH]1